Reaction energies (calculated, isolated molecules, 298.15 K, from a machine-learned potential, ±0.8 kcal/mol):

{"reaction": "C[Si](C)(C)OCC(Br)c1ccc(Cl)cc1 ⇌ C[Si](C)(C)OC=Cc1ccc(Cl)cc1 + Br (hydrogen bromide)", "type": "reverse of the addition of hydrogen bromide to the C=C bond", "delta_h_kcal_per_mol": 11.9}
{"reaction": "C[Si](C)(CCl)OC=Cc1ccc(Cl)cc1 + Cl (hydrogen chloride) ⇌ C[Si](C)(C)OC=Cc1ccc(Cl)cc1 + ClCl (chlorine)", "type": "reverse of the chlorination of a saturated carbon", "delta_h_kcal_per_mol": 24.7}
{"reaction": "C[Si](C)(C)OCC(Cl)c1ccc(Cl)cc1 ⇌ C[Si](C)(C)OC=Cc1ccc(Cl)cc1 + Cl (hydrogen chloride)", "type": "reverse of the addition of hydrogen chloride to the C=C bond", "delta_h_kcal_per_mol": 9.8}
{"reaction": "C[Si](C)(C)OC(O)Cc1ccc(Cl)cc1 ⇌ C[Si](C)(C)OC=Cc1ccc(Cl)cc1 + O (water)", "type": "reverse of the addition of water to the C=C bond", "delta_h_kcal_per_mol": 14.1}